Enthalpies of isomers of C4H10O2SSi, computed (gas phase, 298.15 K, ±0.8 kJ/mol):

isomer: enthalpy above the lowest of these (kJ/mol)
CS(=O)(=O)/C=C\C[SiH3]: 7
CS(=O)(=O)/C=C/C[SiH3]: 0